Calculated geometry and vibrations (gas phase, Å, at the energy minimum):

CC(C)(C)C/C(=N\O)C(N)=O, C7H14N2O2:

Harmonic vibrations (cm^-1): 50, 57, 105, 153, 220, 237, 245, 260, 300, 302, 315, 360, 366, 382, 394, 421, 438, 459, 517, 564, 611, 635, 741, 794, 828, 912, 940, 954, 958, 964, 999, 1055, 1064, 1107, 1153, 1233, 1246, 1278, 1325, 1352, 1378, 1403, 1408, 1433, 1437, 1474, 1484, 1490, 1492, 1512, 1514, 1522, 1610, 1687, 1764, 3024, 3027, 3032, 3062, 3097, 3102, 3104, 3107, 3113, 3119, 3120, 3598, 3737, 3835
Zero-point energy: 562.1 kJ/mol
Entropy at 298.15 K (vibrations below 60 cm^-1 counted as 60): 453.3 J/(mol K)
Rotational constants (GHz): 1.425, 0.889, 0.654

25
C7H14N2O2
C 0.8319 -1.3899 -1.0630
C -0.2586 -0.3225 -1.0849
C -1.3130 -0.6990 -2.1230
C 0.3569 1.0240 -1.4582
C -0.9762 -0.2438 0.2819
C -0.1073 0.1805 1.4198
N 0.5142 -0.5817 2.2407
O 0.3232 -1.9337 1.9695
C 0.0210 1.6538 1.7166
N 1.0260 1.9974 2.5559
O -0.7360 2.4563 1.2038
H 0.4184 -2.3696 -0.8244
H 1.5971 -1.1597 -0.3213
H 1.3147 -1.4477 -2.0397
H -2.0984 0.0562 -2.1720
H -1.7743 -1.6571 -1.8792
H -0.8611 -0.7824 -3.1121
H -0.3858 1.8205 -1.4335
H 1.1629 1.2989 -0.7759
H 0.7798 0.9699 -2.4623
H -1.4041 -1.2187 0.5136
H -1.7796 0.4890 0.2075
H 0.8020 -2.3575 2.6857
H 1.5000 1.2738 3.0647
H 1.0463 2.9431 2.8897

CC(C)(C)C/C(=N/O)OC(F)(F)F, C7H12F3NO2:

Harmonic vibrations (cm^-1): 11, 32, 58, 83, 132, 167, 227, 244, 261, 286, 294, 303, 321, 367, 387, 414, 415, 443, 467, 472, 567, 592, 622, 712, 743, 776, 838, 901, 932, 954, 957, 965, 985, 1013, 1056, 1075, 1182, 1204, 1232, 1253, 1280, 1291, 1306, 1329, 1365, 1405, 1410, 1423, 1436, 1480, 1488, 1491, 1493, 1513, 1516, 1524, 1724, 3025, 3031, 3035, 3062, 3101, 3105, 3106, 3111, 3115, 3116, 3121, 3838
Zero-point energy: 515.5 kJ/mol
Entropy at 298.15 K (vibrations below 60 cm^-1 counted as 60): 488.2 J/(mol K)
Rotational constants (GHz): 1.098, 0.580, 0.452

25
C7H12F3NO2
C 0.5739 0.4822 1.6318
C -0.6414 -0.1930 1.0003
C -0.5604 -1.7012 1.2173
C -1.9115 0.3466 1.6539
C -0.7462 0.1168 -0.5088
C 0.4343 -0.2871 -1.3271
N 0.4312 -1.3890 -1.9608
O 1.6155 -1.6164 -2.6529
O 1.5852 0.4923 -1.3176
C 1.5095 1.7408 -1.8212
F 2.7318 2.1379 -2.1131
F 0.9949 2.6145 -0.9498
F 0.7588 1.7958 -2.9185
H 0.5608 1.5592 1.4638
H 0.5712 0.3071 2.7082
H 1.5070 0.0887 1.2306
H -0.5174 -1.9219 2.2843
H 0.3268 -2.1244 0.7474
H -1.4336 -2.2039 0.7995
H -1.9860 1.4278 1.5286
H -2.8014 -0.1096 1.2178
H -1.9097 0.1298 2.7224
H -0.9272 1.1838 -0.6432
H -1.6042 -0.4175 -0.9161
H 1.4380 -2.4591 -3.0768

CC(C)(C)C/C(=N\O)OC(F)(F)F, C7H12F3NO2:

Harmonic vibrations (cm^-1): 28, 36, 69, 109, 158, 164, 228, 244, 254, 293, 297, 301, 351, 367, 374, 382, 417, 417, 441, 464, 548, 608, 633, 665, 750, 772, 843, 906, 936, 951, 956, 964, 966, 1040, 1059, 1071, 1176, 1238, 1249, 1251, 1277, 1284, 1295, 1327, 1367, 1405, 1409, 1422, 1436, 1476, 1485, 1490, 1492, 1513, 1515, 1522, 1737, 3025, 3031, 3035, 3057, 3102, 3105, 3107, 3111, 3116, 3118, 3121, 3846
Zero-point energy: 515.6 kJ/mol
Entropy at 298.15 K (vibrations below 60 cm^-1 counted as 60): 484.7 J/(mol K)
Rotational constants (GHz): 1.258, 0.512, 0.428

25
C7H12F3NO2
C 1.1564 1.0770 2.1257
C 0.2216 0.6340 1.0028
C -1.0712 0.0878 1.6027
C -0.0970 1.8316 0.1106
C 0.9584 -0.4696 0.2121
C 0.2078 -1.0138 -0.9529
N -0.5208 -2.0504 -1.0329
O -0.5872 -2.7143 0.2007
O 0.3892 -0.2502 -2.0890
C -0.3360 -0.4961 -3.2131
F -0.0784 -1.6804 -3.7453
F 0.0116 0.4348 -4.0875
F -1.6421 -0.4021 -3.0031
H 0.6821 1.8507 2.7301
H 2.0856 1.4839 1.7241
H 1.4046 0.2405 2.7804
H -1.5697 0.8681 2.1789
H -0.8724 -0.7558 2.2631
H -1.7570 -0.2498 0.8257
H 0.8019 2.2175 -0.3714
H -0.8128 1.5729 -0.6687
H -0.5319 2.6312 0.7111
H 1.9002 -0.0681 -0.1656
H 1.1793 -1.2998 0.8811
H -1.1223 -3.4796 -0.0198

CC(C)(C)C/C(=N\O)S(C)(=O)=O, C7H15NO3S:

Harmonic vibrations (cm^-1): 34, 42, 94, 143, 185, 189, 217, 226, 243, 257, 295, 299, 319, 332, 358, 371, 381, 406, 417, 447, 468, 506, 552, 616, 741, 772, 814, 906, 938, 955, 958, 965, 966, 980, 999, 1053, 1063, 1122, 1179, 1238, 1245, 1278, 1328, 1348, 1353, 1375, 1400, 1405, 1412, 1437, 1454, 1464, 1474, 1486, 1491, 1496, 1514, 1517, 1527, 1681, 3025, 3029, 3033, 3055, 3068, 3102, 3104, 3105, 3110, 3112, 3114, 3122, 3171, 3196, 3829
Zero-point energy: 591.6 kJ/mol
Entropy at 298.15 K (vibrations below 60 cm^-1 counted as 60): 484.5 J/(mol K)
Rotational constants (GHz): 1.191, 0.636, 0.506

27
C7H15NO3S
C -1.9019 -1.1122 0.2814
C -0.5549 -0.9817 0.9860
C -0.6064 0.1722 1.9841
C -0.2412 -2.2776 1.7302
C 0.5822 -0.7731 -0.0396
C 0.4369 0.4020 -0.9543
N -0.0406 0.4318 -2.1372
O -0.5128 -0.8099 -2.5504
S 1.0703 2.0034 -0.4462
C 1.7460 2.6891 -1.9227
O -0.0247 2.8285 -0.0332
O 2.1456 1.7299 0.4618
H -1.9012 -1.9478 -0.4182
H -2.6894 -1.2784 1.0173
H -2.1477 -0.2057 -0.2728
H -0.8940 1.1084 1.5067
H 0.3618 0.3220 2.4633
H -1.3416 -0.0467 2.7595
H 0.7188 -2.2100 2.2438
H -0.2034 -3.1250 1.0440
H -1.0099 -2.4798 2.4765
H 0.6532 -1.6577 -0.6737
H 1.5229 -0.6552 0.4996
H -0.8088 -0.6282 -3.4461
H 0.9540 2.8189 -2.6514
H 2.5290 2.0348 -2.2930
H 2.1578 3.6481 -1.6153

CC(C)(C)C/C(=N\O)c1ccco1, C10H15NO2:

Harmonic vibrations (cm^-1): 39, 56, 81, 133, 163, 199, 236, 245, 284, 297, 307, 319, 367, 385, 408, 415, 433, 438, 500, 604, 608, 682, 748, 765, 776, 831, 886, 898, 905, 926, 941, 954, 958, 963, 968, 1029, 1053, 1064, 1096, 1126, 1180, 1206, 1241, 1260, 1279, 1310, 1326, 1356, 1401, 1402, 1408, 1429, 1432, 1482, 1484, 1490, 1493, 1512, 1514, 1522, 1535, 1625, 1672, 3023, 3027, 3031, 3059, 3100, 3101, 3102, 3107, 3110, 3116, 3118, 3262, 3277, 3292, 3840
Zero-point energy: 623.3 kJ/mol
Entropy at 298.15 K (vibrations below 60 cm^-1 counted as 60): 471.2 J/(mol K)
Rotational constants (GHz): 1.184, 0.608, 0.465

28
C10H15NO2
C -2.1643 0.5287 -1.8592
C -1.0673 0.6911 -0.8095
C -1.3465 1.9380 0.0250
C 0.2781 0.8450 -1.5164
C -1.0929 -0.5763 0.0747
C -0.0813 -0.5984 1.1829
N -0.2943 -0.2567 2.4041
O -1.6035 0.2008 2.5987
C 1.2831 -1.0441 0.9174
C 2.4681 -0.8505 1.5596
C 3.4557 -1.5396 0.7932
C 2.7988 -2.0958 -0.2550
O 1.4736 -1.8056 -0.1982
H -2.1995 1.4014 -2.5125
H -1.9836 -0.3509 -2.4790
H -3.1420 0.4185 -1.3881
H -0.5854 2.0780 0.7930
H -2.3131 1.8683 0.5227
H -1.3488 2.8207 -0.6163
H 1.0917 0.9956 -0.8058
H 0.5117 -0.0361 -2.1146
H 0.2493 1.7110 -2.1793
H -0.9138 -1.4435 -0.5627
H -2.0836 -0.6760 0.5156
H -1.6146 0.3656 3.5441
H 2.6032 -0.2806 2.4608
H 4.5102 -1.6088 0.9913
H 3.1107 -2.6996 -1.0866

CC(C)(C)C/C(C=O)=N/O, C7H13NO2:

Harmonic vibrations (cm^-1): 44, 87, 104, 136, 220, 237, 268, 279, 283, 304, 317, 356, 379, 393, 409, 468, 504, 595, 652, 758, 827, 903, 932, 953, 956, 963, 994, 1010, 1058, 1066, 1177, 1241, 1280, 1287, 1330, 1359, 1393, 1403, 1406, 1427, 1433, 1474, 1486, 1490, 1492, 1511, 1514, 1523, 1663, 1739, 3024, 3027, 3031, 3048, 3054, 3098, 3101, 3103, 3106, 3109, 3116, 3117, 3848
Zero-point energy: 513.6 kJ/mol
Entropy at 298.15 K (vibrations below 60 cm^-1 counted as 60): 436.5 J/(mol K)
Rotational constants (GHz): 1.876, 0.945, 0.745

23
C7H13NO2
C 0.8210 -1.1767 -1.1591
C 0.2501 0.2165 -0.9104
C -0.1244 0.8545 -2.2458
C 1.2995 1.0815 -0.2165
C -1.0405 0.1222 -0.0683
C -0.8426 -0.3464 1.3406
C -0.6046 0.6606 2.4182
O -0.7187 1.8481 2.2113
N -0.9161 -1.6093 1.5665
O -0.7167 -1.9366 2.9111
H 1.7224 -1.1081 -1.7693
H 0.1006 -1.8055 -1.6841
H 1.0803 -1.6743 -0.2252
H 0.7482 0.9172 -2.8969
H -0.8870 0.2665 -2.7588
H -0.5123 1.8634 -2.1001
H 2.1689 1.2010 -0.8642
H 1.6440 0.6230 0.7121
H 0.9057 2.0691 0.0213
H -1.5035 1.1089 -0.0239
H -1.7314 -0.5600 -0.5642
H -0.3309 0.2752 3.4057
H -0.8120 -2.8910 2.8999